Geometry, calculated (gas phase, Å, at the energy minimum):

26
C9H10N4O3
H 1.8040 4.5527 -4.6899
H 1.1881 -0.2792 3.7289
C 2.0539 2.3366 -1.7295
C 1.4676 0.9951 -1.7229
C -1.6427 -1.2965 1.0681
C 0.1688 -0.6378 -0.5047
H 1.3427 0.7402 0.3737
H 0.9496 0.6163 -2.5919
O 0.4429 -0.3485 1.8543
C 1.8765 3.9162 -3.8430
N -2.3023 -1.1083 2.1809
H 1.1952 -1.9013 3.0019
N -3.6359 -1.3626 1.9123
O 2.8697 1.1502 -1.8499
N -2.4846 -1.6808 0.0736
H -0.3389 -1.1859 3.5824
C -3.7137 -1.6978 0.6529
C -0.1522 -1.1701 0.8930
C 1.9628 3.1914 -2.8851
N 1.0047 0.4188 -0.5204
H 2.1606 2.8440 -0.7778
H -4.6168 -1.9531 0.1291
C 0.6229 -0.9779 3.1209
O -0.3092 -1.1634 -1.4985
H -2.2040 -1.8229 -0.8845
H 0.2901 -2.1755 0.9260

Structure: C#C[C@@H]1O[C@H]1NC(=O)[C@@H](OC)c1nnc[nH]1

26
C9H10N4O3
N 1.7285 0.8921 2.4160
C -5.5916 0.4666 -2.0434
O -3.1052 -1.1642 -0.1031
O 1.4670 -0.8577 -0.7959
C 2.0652 0.1784 1.3106
C -2.3723 0.0045 -0.4234
H 0.9327 1.5087 2.4730
N 3.1106 -0.5701 1.5494
H -2.6654 0.9063 0.0943
H 2.9112 -0.1006 -2.0750
H 2.6404 0.8927 4.3628
N -0.9708 -0.1350 -0.5226
C -3.2523 -0.6009 -1.4244
C -4.5293 -0.0213 -1.7537
H 1.7690 1.1603 -0.5535
O -0.4645 1.5336 0.9409
H 2.6306 -1.8560 -2.1085
H 3.5219 -1.1303 -0.7461
H -0.5610 -0.8951 -1.0438
C 2.7196 -0.9869 -1.4649
C 1.3564 0.2965 -0.0136
N 3.4730 -0.3570 2.8670
C 2.6338 0.5157 3.3563
H -2.7926 -1.1961 -2.2050
C -0.1228 0.6243 0.1998
H -6.5320 0.8916 -2.2932

Structure: C#C[C@@H]1O[C@H]1NC(=O)[C@H](OC)c1nnc[nH]1

28
C10H15NOS
H 1.3222 -1.5610 -1.2347
H -0.3341 -2.7150 0.0372
C 0.7309 -0.2285 0.3320
C -1.5836 -0.4527 1.2089
H -0.8472 1.2073 0.0610
C 2.5104 2.8846 3.5774
N 0.0980 -0.8824 -3.3812
H 0.9954 -0.9678 1.0907
S 2.0354 1.0340 0.3336
C -0.4907 0.5197 0.8401
C 1.8320 2.4981 2.6606
H 0.8433 0.7451 -2.1894
H -0.2310 -0.3284 -4.1602
H -1.2202 -1.0992 2.0108
C -1.9308 -1.2783 -0.0343
H -0.9882 -2.4656 -1.5764
H 1.0372 -1.1769 -3.6165
H -0.8665 0.3711 -2.0459
H 0.6758 2.9313 0.9658
C 0.4369 -0.9756 -0.9671
C 1.0352 2.0644 1.5252
H 3.1079 3.2136 4.3910
C -0.7064 -1.9560 -0.6558
C 0.1216 -0.0762 -2.1595
H -2.4061 -0.6272 -0.7722
O -0.0491 1.2775 1.9544
H -2.4584 0.0806 1.5810
H -2.6701 -2.0366 0.2235

Structure: C#C[C@@H]1O[C@@H]2CCC[C@@H](CN)[C@H]2S1